Calculated proton affinities (gas phase, 298.15 K, machine-learned potential, ±1.8 kJ/mol)

CN=C(S)CCN:

ion formed,atom,proton affinity (kJ/mol)
C[NH+]=C(S)CCN,N,988
CN=C(S)CC[NH3+],N,968

CN=C([SiH3])CO:

ion formed,atom,proton affinity (kJ/mol)
C[NH+]=C([SiH3])CO,N,954

CN=CCB(O)O:

ion formed,atom,proton affinity (kJ/mol)
C[NH+]=CCB(O)O,N,945

CN=CCC(=O)OC:

ion formed,atom,proton affinity (kJ/mol)
C[NH+]=CCC(=O)OC,N,958

CN=CCC(F)(F)F:

ion formed,atom,proton affinity (kJ/mol)
C[NH+]=CCC(F)(F)F,N,896

CN=CCC(F)F:

ion formed,atom,proton affinity (kJ/mol)
C[NH+]=CCC(F)F,N,919

CN=CCC(N)=O:

ion formed,atom,proton affinity (kJ/mol)
C[NH+]=CCC(N)=O,N,961

CN=CCC1CO1:

ion formed,atom,proton affinity (kJ/mol)
C[NH+]=CCC1CO1,N,951

CN=CCC=O:

ion formed,atom,proton affinity (kJ/mol)
C[NH+]=CCC=O,N,940

CN=CCCC#N:

ion formed,atom,proton affinity (kJ/mol)
C[NH+]=CCCC#N,N,911
CN=CCCC#[NH+],N,807

CN=CCCC(=O)O:

ion formed,atom,proton affinity (kJ/mol)
C[NH+]=CCCC(=O)O,N,958

CN=CCCC(C)=O:

ion formed,atom,proton affinity (kJ/mol)
C[NH+]=CCCC(C)=O,N,965